Conformers, calculated (gas phase, atoms numbered as in the SMILES, hydrogens last, ±0.1 kcal/mol)

**NCNc1cc(C(=O)CN)nc(C(=O)Nc2ncsn2)n1**

| conformer | shape | ΔE (kcal/mol) |
| --- | --- | --- |
| 1 | H22-N1-C2-N3 66°; N1-C2-N3-C4 -68°; C2-N3-C4-C5 -180°; C5-C6-C7-O8 1°; C6-C7-C9-N10 180°; hydrogen bond N15-H···N11 2.10 Å | 0.00 |
| 2 | H22-N1-C2-N3 161°; N1-C2-N3-C4 68°; C2-N3-C4-C5 -173°; C5-C6-C7-O8 5°; C6-C7-C9-N10 169° | 0.38 |
| 3 | H22-N1-C2-N3 59°; N1-C2-N3-C4 70°; C2-N3-C4-C5 -175°; C5-C6-C7-O8 0°; C6-C7-C9-N10 179° | 0.47 |
| 4 | H22-N1-C2-N3 63°; N1-C2-N3-C4 -71°; C2-N3-C4-C5 -10°; C5-C6-C7-O8 -3°; C6-C7-C9-N10 -169° | 1.60 |
| 5 | H22-N1-C2-N3 62°; N1-C2-N3-C4 -70°; C2-N3-C4-C5 175°; C5-C6-C7-O8 4°; C6-C7-C9-N10 169°; hydrogen bond N15-H···N21 2.11 Å | 1.95 |

**NCNc1cccc2cc(C(N)=O)c3ccncc3c12**

| conformer | shape | ΔE (kcal/mol) |
| --- | --- | --- |
| 1 | H21-N1-C2-N3 -57°; N1-C2-N3-C4 62°; C2-N3-C4-C5 17°; C9-C10-C11-N12 -40°; C10-C11-N12-H30 -175° | 0.00 |
| 2 | H21-N1-C2-N3 -66°; N1-C2-N3-C4 173°; C2-N3-C4-C5 15°; C9-C10-C11-N12 40°; C10-C11-N12-H30 175° | 0.26 |
| 3 | H21-N1-C2-N3 -74°; N1-C2-N3-C4 -172°; C2-N3-C4-C5 -10°; C9-C10-C11-N12 41°; C10-C11-N12-H30 175° | 0.74 |
| 4 | H21-N1-C2-N3 166°; N1-C2-N3-C4 72°; C2-N3-C4-C5 -108°; C9-C10-C11-N12 42°; C10-C11-N12-H30 175° | 1.33 |
| 5 | H21-N1-C2-N3 -166°; N1-C2-N3-C4 -72°; C2-N3-C4-C5 110°; C9-C10-C11-N12 -141°; C10-C11-N12-H30 14° | 1.86 |

**NCNc1ccnnn1**

| conformer | shape | ΔE (kcal/mol) |
| --- | --- | --- |
| 1 | H10-N1-C2-N3 -64°; N1-C2-N3-C4 66°; C2-N3-C4-C5 -175° | 0.00 |
| 2 | H10-N1-C2-N3 164°; N1-C2-N3-C4 70°; C2-N3-C4-C5 -171° | 0.86 |
| 3 | H10-N1-C2-N3 -59°; N1-C2-N3-C4 70°; C2-N3-C4-C5 14° | 1.07 |
| 4 | H10-N1-C2-N3 -177°; N1-C2-N3-C4 75°; C2-N3-C4-C5 -15° | 1.60 |
| 5 | H10-N1-C2-N3 157°; N1-C2-N3-C4 178°; C2-N3-C4-C5 172° | 1.85 |

**NCNc1cncc(OC(=O)[C@H]2CC[C@@H](NN)CC2)c1**

| conformer | shape | ΔE (kcal/mol) |
| --- | --- | --- |
| 1 | H21-N1-C2-N3 -70°; N1-C2-N3-C4 69°; C2-N3-C4-C5 22°; C7-C8-O9-C10 127°; C8-O9-C10-O11 -2°; C10 on C12 equatorial; N16 on C15 axial | 0.00 |
| 2 | H21-N1-C2-N3 -75°; N1-C2-N3-C4 -176°; C2-N3-C4-C5 165°; C7-C8-O9-C10 75°; C8-O9-C10-O11 4°; C10 on C12 equatorial; N16 on C15 axial | 0.18 |
| 3 | H21-N1-C2-N3 -75°; N1-C2-N3-C4 -175°; C2-N3-C4-C5 -15°; C7-C8-O9-C10 -128°; C8-O9-C10-O11 1°; C10 on C12 equatorial; N16 on C15 axial | 1.19 |
| 4 | H21-N1-C2-N3 -69°; N1-C2-N3-C4 69°; C2-N3-C4-C5 25°; C7-C8-O9-C10 -68°; C8-O9-C10-O11 -4°; C10 on C12 equatorial; N16 on C15 axial | 1.47 |
| 5 | H21-N1-C2-N3 -64°; N1-C2-N3-C4 -81°; C2-N3-C4-C5 23°; C7-C8-O9-C10 127°; C8-O9-C10-O11 0°; C10 on C12 equatorial; N16 on C15 axial | 1.85 |